Vibrations, calculated (isolated molecules, harmonic):

**CC(=O)Nc1cccc(CCN(C)C)c1, C12H18N2O**

Frequencies (harmonic, cm-1): 3, 14, 35, 38, 68, 86, 111, 150, 217, 246, 254, 259, 278, 299, 339, 384, 405, 422, 454, 469, 525, 542, 574, 608, 639, 679, 711, 777, 790, 802, 878, 898, 929, 956, 972, 982, 1014, 1025, 1046, 1055, 1058, 1069, 1091, 1120, 1124, 1165, 1186, 1189, 1207, 1260, 1266, 1285, 1306, 1314, 1340, 1343, 1354, 1402, 1412, 1442, 1469, 1471, 1483, 1491, 1495, 1497, 1503, 1508, 1511, 1517, 1518, 1576, 1645, 1657, 1763, 2909, 2929, 2937, 3052, 3054, 3065, 3076, 3086, 3108, 3124, 3125, 3134, 3166, 3171, 3177, 3200, 3238, 3636
Zero-point energy: 178.9 kcal/mol
Entropy at 298.15 K (vibrations below 60 cm^-1 counted as 60): 535.5 J/(mol K)
Rotational constants (GHz): 0.957, 0.275, 0.225

**CC(=O)OCCc1cccc(C#N)c1, C11H11NO2**

Frequencies (harmonic, cm-1): 22, 31, 44, 72, 92, 115, 146, 151, 262, 298, 323, 352, 386, 452, 461, 478, 559, 579, 613, 622, 674, 708, 745, 784, 816, 873, 914, 935, 943, 1002, 1005, 1017, 1067, 1068, 1074, 1091, 1122, 1173, 1190, 1246, 1264, 1281, 1318, 1327, 1342, 1348, 1406, 1428, 1469, 1481, 1488, 1494, 1507, 1521, 1631, 1654, 1798, 2281, 3061, 3068, 3079, 3114, 3143, 3143, 3178, 3184, 3189, 3200, 3215
Zero-point energy: 124.5 kcal/mol
Entropy at 298.15 K (vibrations below 60 cm^-1 counted as 60): 489.6 J/(mol K)
Rotational constants (GHz): 1.923, 0.272, 0.244

**CC(=O)OCCc1cccc(C(C)=O)c1, C12H14O3**

Frequencies (harmonic, cm-1): 29, 36, 48, 74, 112, 120, 129, 160, 170, 201, 254, 308, 324, 384, 405, 422, 458, 476, 510, 568, 595, 610, 640, 671, 710, 715, 800, 824, 855, 912, 931, 948, 968, 997, 1003, 1017, 1019, 1047, 1064, 1076, 1097, 1103, 1124, 1189, 1217, 1232, 1271, 1301, 1305, 1329, 1345, 1373, 1394, 1406, 1423, 1474, 1478, 1484, 1487, 1488, 1491, 1497, 1522, 1634, 1653, 1740, 1795, 3047, 3052, 3056, 3077, 3115, 3118, 3135, 3140, 3166, 3170, 3179, 3192, 3193, 3208
Zero-point energy: 149.1 kcal/mol
Entropy at 298.15 K (vibrations below 60 cm^-1 counted as 60): 511.6 J/(mol K)
Rotational constants (GHz): 0.836, 0.451, 0.319

**CC(=O)OCCc1cccc(C2CC2)c1, C13H16O2**

Frequencies (harmonic, cm-1): 21, 32, 41, 51, 77, 88, 120, 158, 182, 253, 289, 317, 334, 347, 412, 453, 469, 550, 578, 613, 623, 673, 715, 737, 785, 796, 808, 830, 868, 879, 893, 918, 939, 964, 994, 999, 1016, 1052, 1064, 1066, 1067, 1073, 1075, 1088, 1125, 1133, 1185, 1194, 1207, 1226, 1246, 1266, 1281, 1324, 1327, 1340, 1349, 1402, 1404, 1425, 1476, 1481, 1481, 1488, 1494, 1506, 1521, 1529, 1636, 1657, 1796, 3054, 3067, 3081, 3107, 3142, 3144, 3144, 3147, 3153, 3169, 3171, 3178, 3182, 3197, 3230, 3244
Zero-point energy: 164.7 kcal/mol
Entropy at 298.15 K (vibrations below 60 cm^-1 counted as 60): 515.5 J/(mol K)
Rotational constants (GHz): 1.844, 0.217, 0.201

**CC(=O)OCCc1cccc(Cl)c1, C10H11ClO2**

Frequencies (harmonic, cm-1): 20, 32, 44, 72, 92, 116, 190, 228, 268, 309, 326, 390, 420, 446, 455, 551, 603, 613, 668, 699, 722, 784, 801, 870, 890, 907, 923, 995, 1001, 1016, 1064, 1067, 1074, 1089, 1106, 1126, 1184, 1235, 1245, 1280, 1309, 1325, 1337, 1342, 1405, 1426, 1464, 1481, 1488, 1494, 1507, 1515, 1624, 1647, 1798, 3060, 3067, 3081, 3112, 3142, 3144, 3180, 3182, 3192, 3199, 3217
Zero-point energy: 119.6 kcal/mol
Entropy at 298.15 K (vibrations below 60 cm^-1 counted as 60): 479.3 J/(mol K)
Rotational constants (GHz): 1.938, 0.259, 0.234